**Heats of reaction (calculated, isolated molecules, 298.15 K, from a machine-learned potential, ±0.03 eV)**

| reaction | type | heat of reaction (eV) |
| --- | --- | --- |
| O=[N+]([O-])C(Cl)NS(=O)(=O)CCl + hydrogen chloride, Cl = O=[N+]([O-])CNS(=O)(=O)CCl + chlorine, ClCl | reverse of the chlorination of a saturated carbon | 0.999 |
| NCNS(=O)(=O)CCl + 2 water, O = O=[N+]([O-])CNS(=O)(=O)CCl + 3 hydrogen, [H][H] | reverse of the reduction of the nitro group with hydrogen | 4.674 |
| COC(OC)(C(Cl)B(O)O)S(C)=O + hydrogen chloride, Cl = COC(CB(O)O)(OC)S(C)=O + chlorine, ClCl | reverse of the chlorination of a saturated carbon | 1.061 |
| CB(O)O + COC(C)(OC)S(C)=O = COC(CB(O)O)(OC)S(C)=O + methane, C | reverse of the exchange of groups with methane | -0.204 |
| CN=CC1COC(=O)C1C1CO1 + water, O = O=CC1COC(=O)C1C1CO1 + methylamine, CN | reverse of the imine formation with methylamine | 0.282 |
| O=CC1COC(=O)C1C(O)CO = O=CC1COC(=O)C1C1CO1 + water, O | reverse of the opening of the epoxide with water | 1.116 |
| NC[SiH2]Cc1ccc([N+](=O)[O-])cc1Cl + hydrogen chloride, Cl = NC[SiH2]Cc1ccc([N+](=O)[O-])cc1 + chlorine, ClCl | reverse of the chlorination of the aromatic ring | 1.246 |
| NC[SiH2]C(Cl)c1ccc([N+](=O)[O-])cc1 + hydrogen chloride, Cl = NC[SiH2]Cc1ccc([N+](=O)[O-])cc1 + chlorine, ClCl | reverse of the chlorination of a saturated carbon | 1.125 |
| C#Cc1cccc2cc[nH]c12 + carbon dioxide, O=C=O = C#Cc1cccc2cc(C(=O)O)[nH]c12 | reverse of the loss of carbon dioxide | 0.093 |
| C#Cc1ccc([N+](=O)[O-])c2cc(C(=O)O)[nH]c12 + water, O = C#Cc1cccc2cc(C(=O)O)[nH]c12 + nitric acid, O[N+](=O)[O-] | reverse of the nitration of the aromatic ring with nitric acid | 1.284 |
| CSc1oc([N+](=O)[O-])cc1Cl + hydrogen chloride, Cl = CSc1ccc([N+](=O)[O-])o1 + chlorine, ClCl | reverse of the chlorination of the aromatic ring | 1.100 |
| O=[N+]([O-])c1ccc(SCCl)o1 + hydrogen chloride, Cl = CSc1ccc([N+](=O)[O-])o1 + chlorine, ClCl | reverse of the chlorination of a saturated carbon | 1.146 |